Acidities, calculated (isolated molecules, 298.15 K, machine-learned potential, ±0.5 kcal/mol):

**CON1CCC(O)C1**

| ion formed | atom | deprotonation enthalpy (kcal/mol) |
| --- | --- | --- |
| CON1CCC([O-])C1 | O | 373.0 |

**CS(=O)(=O)N1CCCC1**

| ion formed | atom | deprotonation enthalpy (kcal/mol) |
| --- | --- | --- |
| [CH2-]S(=O)(=O)N1CCCC1 | C | 366.6 |

**CSC1CCN(CN)C1**

| ion formed | atom | deprotonation enthalpy (kcal/mol) |
| --- | --- | --- |
| CSC1CCN(C[NH-])C1 | N | 388.6 |